Calculated electron affinities of radicals (gas phase, 298.15 K, from a machine-learned potential, ±0.5 kcal/mol):

radical: anion | electron affinity (kcal/mol)
C#CCC(C)[CH]C#N: C#CCC(C)[CH-]C#N | 38.0
C#CCC(C)[CH]C(=O)O: C#CCC(C)[CH-]C(=O)O | 45.2
C#CCC(C)[CH]C(C)=O: C#CCC(C)[CH-]C(C)=O | 45.5
C#CCC(C)CC([CH2])=O: C#CCC(C)CC([CH2-])=O | 46.5
[C]#CCC(C)CC#C: [C-]#CCC(C)CC#C | 70.2
[C]#CCC(C)CC(C)=O: [C-]#CCC(C)CC(C)=O | 73.5
[C]#CCC(C)CC#N: [C-]#CCC(C)CC#N | 76.6
C#CCC(C)CC([O])=O: C#CCC(C)CC(=O)[O-] | 81.7
[C]#CCC(C)CC(=O)O: [C-]#CCC(C)CC(=O)O | 82.5